Calculated conformers (isolated molecules, atoms numbered as in the SMILES, hydrogens last, ±0.4 kJ/mol)

CC(=O)OC[C@H](Br)CC(=O)O:

conformer: shape, ΔE (kJ/mol)
1: C1-C2-O4-C5 -176°; C2-O4-C5-C6 81°; O4-C5-C6-Br7 179°; C5-C6-C8-C9 -79°; C6-C8-C9-O10 -29°, 0.00
2: C1-C2-O4-C5 179°; C2-O4-C5-C6 83°; O4-C5-C6-Br7 -179°; C5-C6-C8-C9 -170°; C6-C8-C9-O10 30°, 3.24
3: C1-C2-O4-C5 -180°; C2-O4-C5-C6 98°; O4-C5-C6-Br7 64°; C5-C6-C8-C9 -167°; C6-C8-C9-O10 30°, 5.51
4: C1-C2-O4-C5 180°; C2-O4-C5-C6 176°; O4-C5-C6-Br7 -66°; C5-C6-C8-C9 -73°; C6-C8-C9-O10 -9°, 5.76
5: C1-C2-O4-C5 179°; C2-O4-C5-C6 -178°; O4-C5-C6-Br7 68°; C5-C6-C8-C9 -166°; C6-C8-C9-O10 28°, 6.05

C=C/N=C/C=C/C(N)=O:

1: C1-C2-N3-C4 180°; N3-C4-C5-C6 -180°; C5-C6-C7-N8 180°; C6-C7-N8-H16 -2°, 0.00
2: C1-C2-N3-C4 -180°; N3-C4-C5-C6 180°; C5-C6-C7-N8 18°; C6-C7-N8-H16 173°, 2.29
3: C1-C2-N3-C4 180°; N3-C4-C5-C6 -1°; C5-C6-C7-N8 179°; C6-C7-N8-H16 0°, 5.40
4: C1-C2-N3-C4 -180°; N3-C4-C5-C6 -4°; C5-C6-C7-N8 -27°; C6-C7-N8-H16 -173°, 14.63

17
C=C/N=C/C=C/C(N)=O conformer 1, 0.00 kJ/mol
C 1.034 -3.094 2.753
C 1.222 -2.188 1.791
N 0.166 -1.396 1.335
C 0.441 -0.552 0.410
C -0.581 0.318 -0.135
C -0.318 1.206 -1.103
C -1.394 2.081 -1.640
N -0.989 2.938 -2.616
O -2.543 2.036 -1.247
H 0.057 -3.225 3.193
H 1.852 -3.705 3.102
H 2.202 -2.043 1.337
H 1.453 -0.460 -0.000
H -1.585 0.236 0.259
H 0.683 1.299 -1.508
H -0.037 2.986 -2.920
H -1.665 3.565 -3.011

17
C=C/N=C/C=C/C(N)=O conformer 2, 2.29 kJ/mol
C 2.267 -3.362 0.642
C 2.003 -2.062 0.794
N 0.898 -1.480 0.170
C 0.718 -0.226 0.369
C -0.403 0.464 -0.238
C -0.625 1.772 -0.045
C -1.721 2.561 -0.664
N -2.776 1.859 -1.171
O -1.646 3.773 -0.740
H 1.626 -3.978 0.030
H 3.121 -3.811 1.125
H 2.639 -1.425 1.407
H 1.395 0.364 0.996
H -1.036 -0.140 -0.876
H 0.049 2.365 0.559
H -3.555 2.404 -1.492
H -2.955 0.922 -0.866

17
C=C/N=C/C=C/C(N)=O conformer 3, 5.40 kJ/mol
C -1.881 2.938 1.468
C -0.856 2.677 0.654
N -0.486 1.363 0.366
C 0.508 1.203 -0.428
C 0.991 -0.121 -0.806
C 0.456 -1.261 -0.351
C 1.011 -2.569 -0.787
N 0.388 -3.649 -0.243
O 1.943 -2.674 -1.562
H -2.439 2.129 1.916
H -2.166 3.954 1.689
H -0.282 3.480 0.193
H 1.032 2.064 -0.854
H 1.828 -0.185 -1.489
H -0.381 -1.231 0.335
H -0.377 -3.552 0.394
H 0.712 -4.564 -0.495

17
C=C/N=C/C=C/C(N)=O conformer 4, 14.63 kJ/mol
C -0.172 -2.753 2.735
C 0.638 -2.043 1.945
N 0.123 -1.109 1.046
C 0.970 -0.476 0.323
C 0.555 0.524 -0.660
C -0.727 0.794 -0.944
C -1.165 1.761 -1.983
N -0.299 2.779 -2.274
O -2.223 1.618 -2.566
H -1.241 -2.611 2.685
H 0.229 -3.475 3.428
H 1.719 -2.175 1.980
H 2.044 -0.662 0.417
H 1.349 1.033 -1.193
H -1.521 0.243 -0.460
H -0.654 3.487 -2.892
H 0.374 3.064 -1.587

C=C/N=C\C=C\C(N)=O:

1: C1-C2-N3-C4 180°; N3-C4-C5-C6 -179°; C5-C6-C7-N8 180°; C6-C7-N8-H16 -178°, 0.00
2: C1-C2-N3-C4 -177°; N3-C4-C5-C6 179°; C5-C6-C7-N8 22°; C6-C7-N8-H16 23°, 7.12
3: C1-C2-N3-C4 -161°; N3-C4-C5-C6 39°; C5-C6-C7-N8 -177°; C6-C7-N8-H16 177°, 12.36

17
C=C/N=C\C=C\C(N)=O conformer 1, 0.00 kJ/mol
C -0.118 1.860 3.545
C -0.096 1.233 2.365
N 0.958 1.474 1.481
C 1.005 0.882 0.341
C 0.069 -0.076 -0.236
C 0.288 -0.606 -1.446
C -0.675 -1.582 -2.026
N -0.335 -2.043 -3.259
O -1.680 -1.943 -1.444
H 0.674 2.546 3.807
H -0.920 1.691 4.246
H -0.889 0.542 2.099
H 1.861 1.127 -0.285
H -0.822 -0.386 0.291
H 1.168 -0.332 -2.017
H -0.960 -2.679 -3.719
H 0.473 -1.709 -3.745

17
C=C/N=C\C=C\C(N)=O conformer 2, 7.12 kJ/mol
C -0.452 -3.504 -1.322
C -0.248 -2.242 -0.933
N 1.037 -1.700 -1.002
C 1.272 -0.507 -0.589
C 0.354 0.458 0.010
C 0.796 1.664 0.396
C -0.045 2.744 0.974
N -1.230 2.365 1.538
O 0.304 3.907 0.903
H -1.436 -3.944 -1.279
H 0.374 -4.097 -1.687
H -1.080 -1.646 -0.572
H 2.299 -0.162 -0.686
H -0.690 0.205 0.122
H 1.829 1.949 0.242
H -1.352 1.424 1.860
H -1.733 3.086 2.025

17
C=C/N=C\C=C\C(N)=O conformer 3, 12.36 kJ/mol
C -2.088 -1.877 -1.603
C -1.719 -0.967 -0.698
N -2.137 0.363 -0.822
C -1.528 1.300 -0.193
C -0.304 1.240 0.618
C 0.784 0.515 0.337
C 1.984 0.612 1.216
N 3.049 -0.120 0.795
O 2.009 1.281 2.232
H -2.694 -1.590 -2.450
H -1.780 -2.906 -1.505
H -1.120 -1.249 0.164
H -1.978 2.287 -0.268
H -0.249 1.899 1.478
H 0.827 -0.121 -0.538
H 3.903 -0.060 1.317
H 3.041 -0.608 -0.080